Conformers (computed, gas phase, atoms numbered as in the SMILES, hydrogens last, ±0.4 kJ/mol)

N#CCOCOCOC(F)(F)F:

conformer  shape                                                                                     ΔE (kJ/mol)
1          C2-C3-O4-C5 68°; C3-O4-C5-O6 67°; O4-C5-O6-C7 72°; C5-O6-C7-O8 72°; O6-C7-O8-C9 87°       0.0
2          C2-C3-O4-C5 68°; C3-O4-C5-O6 64°; O4-C5-O6-C7 63°; C5-O6-C7-O8 -88°; O6-C7-O8-C9 -89°     0.6
3          C2-C3-O4-C5 87°; C3-O4-C5-O6 -61°; O4-C5-O6-C7 -69°; C5-O6-C7-O8 -75°; O6-C7-O8-C9 132°   2.7
4          C2-C3-O4-C5 -64°; C3-O4-C5-O6 -63°; O4-C5-O6-C7 -64°; C5-O6-C7-O8 90°; O6-C7-O8-C9 -173°  4.8
5          C2-C3-O4-C5 178°; C3-O4-C5-O6 -68°; O4-C5-O6-C7 -70°; C5-O6-C7-O8 -75°; O6-C7-O8-C9 133°  8.3

COCC[C@@H](O)S:

conformer  shape                                                                                                                      ΔE (kJ/mol)
1          C1-O2-C3-C4 -176°; O2-C3-C4-C5 58°; C3-C4-C5-O6 -69°; C4-C5-O6-H16 46°; C4-C5-S7-H17 174°; hydrogen bond O6-H···O2 1.94 Å  0.0
2          C1-O2-C3-C4 -178°; O2-C3-C4-C5 63°; C3-C4-C5-O6 61°; C4-C5-O6-H16 174°; C4-C5-S7-H17 -55°                                  4.9
3          C1-O2-C3-C4 78°; O2-C3-C4-C5 58°; C3-C4-C5-O6 -63°; C4-C5-O6-H16 49°; C4-C5-S7-H17 177°; hydrogen bond O6-H···O2 1.98 Å    6.8
4          C1-O2-C3-C4 180°; O2-C3-C4-C5 -71°; C3-C4-C5-O6 -51°; C4-C5-O6-H16 168°; C4-C5-S7-H17 -47°                                 9.2
5          C1-O2-C3-C4 178°; O2-C3-C4-C5 176°; C3-C4-C5-O6 58°; C4-C5-O6-H16 170°; C4-C5-S7-H17 -55°                                  9.7

NC(=O)C[C@@H](O)[C@@H](O)c1ccc(C(F)(F)F)cc1:

conformer  shape                                                                                                                                                       ΔE (kJ/mol)
1          H19-N1-C2-O3 -179°; N1-C2-C4-C5 150°; C2-C4-C5-O6 59°; C4-C5-O6-H24 -48°; C4-C5-C7-O8 -64°; hydrogen bond O6-H···O3 1.87 Å; hydrogen bond O8-H···O6 2.17 Å  0.0
2          H19-N1-C2-O3 174°; N1-C2-C4-C5 134°; C2-C4-C5-O6 -54°; C4-C5-O6-H24 102°; C4-C5-C7-O8 -80°; hydrogen bond O6-H···O8 2.12 Å; hydrogen bond O8-H···O3 1.73 Å  6.0
3          H19-N1-C2-O3 8°; N1-C2-C4-C5 93°; C2-C4-C5-O6 -76°; C4-C5-O6-H24 -176°; C4-C5-C7-O8 51°; hydrogen bond O8-H···O3 2.01 Å                                     7.6
4          H19-N1-C2-O3 -5°; N1-C2-C4-C5 159°; C2-C4-C5-O6 63°; C4-C5-O6-H24 -57°; C4-C5-C7-O8 -175°; hydrogen bond O6-H···O3 1.94 Å; hydrogen bond O8-H···O6 2.09 Å   10.7

NC(=O)C[C@@H](O)[C@H](O)c1ccc(C(F)(F)F)cc1:

conformer  shape                                                                                                                                                        ΔE (kJ/mol)
1          H19-N1-C2-O3 178°; N1-C2-C4-C5 -145°; C2-C4-C5-O6 -61°; C4-C5-O6-H24 46°; C4-C5-C7-O8 -179°; hydrogen bond O6-H···O3 1.92 Å; hydrogen bond O8-H···O6 2.15 Å  0.0
2          H19-N1-C2-O3 -2°; N1-C2-C4-C5 157°; C2-C4-C5-O6 62°; C4-C5-O6-H24 -56°; C4-C5-C7-O8 -176°; hydrogen bond O6-H···O3 1.93 Å; hydrogen bond O8-H···O6 2.11 Å    0.7
3          H19-N1-C2-O3 163°; N1-C2-C4-C5 65°; C2-C4-C5-O6 -68°; C4-C5-O6-H24 167°; C4-C5-C7-O8 -172°; hydrogen bond N1-H···O6 2.12 Å; hydrogen bond O6-H···O8 2.10 Å   3.1
4          H19-N1-C2-O3 -4°; N1-C2-C4-C5 151°; C2-C4-C5-O6 64°; C4-C5-O6-H24 -52°; C4-C5-C7-O8 68°; hydrogen bond O6-H···O3 1.93 Å                                      7.7